# Tautomeric equilibria (computed, isolated molecules, 298.15 K, machine-learned potential, ±0.4 kcal/mol)

{"tautomer_a": "COC=C(N)C(O)O", "tautomer_b": "COCC(N)C(=O)O", "delta_h_a_to_b_kcal_per_mol": -21.1, "delta_g_a_to_b_kcal_per_mol": -20.4}
{"tautomer_a": "COCC(N)=C(O)O", "tautomer_b": "COCC(N)C(=O)O", "delta_h_a_to_b_kcal_per_mol": -20.8, "delta_g_a_to_b_kcal_per_mol": -20.4}
{"tautomer_a": "COCC(=N)C(O)O", "tautomer_b": "COCC(N)C(=O)O", "delta_h_a_to_b_kcal_per_mol": -19.4, "delta_g_a_to_b_kcal_per_mol": -18.8}